**Electron affinities of radicals, computed (isolated molecules, 298.15 K, machine-learned potential, ±1.9 kJ/mol)**

radical: anion; electron affinity (kJ/mol)
CC1CCCC([O])N1: CC1CCCC([O-])N1; 209.0
CC1CCCC(O)[N]1: CC1CCCC(O)[N-]1; 121.7